**Reaction enthalpies from bond strengths (computed, gas phase, 298.15 K, bond dissociation enthalpies in kJ/mol, from a machine-learned potential, ±2 kJ/mol)**

COCC(=NCSC)OC + OO → COC(O)=NCSC + COCO; broken C-C in COCC(=NCSC)OC 374.9, O-O in OO 209.5; formed C-O in COC(O)=NCSC 467.7, C-O in COCO 408.7; ΔH 584.4 - 876.4 = -292.0 kJ/mol